Computed forces (±0.009 eV/Å), one bond to hydrogen stretched or pressed. Atoms in the order of the SMILES, hydrogens last

molecule	bond	relaxed length (Å)	length (Å)	force on H, away from its neighbour (eV/Å)	energy above the relaxed shape (eV)
C[S@](=O)[C@H]1CCC=C1c1ccc(Cl)cc1	C5–H21	1.08	1.31	-3.88	0.52
CC(C)C(=O)CCC(=O)N(C)C	C11–H24	1.09	1.42	-4.45	0.99